## Proton affinities, calculated (isolated molecules, 298.15 K, machine-learned potential, ±0.6 kcal/mol)

### CC(C)C(O)C(=O)OCS(C)(=O)=O

| ion formed | atom | proton affinity (kcal/mol) |
| --- | --- | --- |
| CC(C)C([OH2+])C(=O)OCS(C)(=O)=O | O | 198.2 |
| CC(C)C(O)C(=[OH+])OCS(C)(=O)=O | O | 197.9 |
| CC(C)C(O)C(=O)OCS(C)(=O)=[OH+] | O | 196.4 |
| CC(C)C(O)C(=O)[OH+]CS(C)(=O)=O | O | 182.3 |

### CC(C)(C)C1CC([N+](=O)[O-])C(=O)O1

| ion formed | atom | proton affinity (kcal/mol) |
| --- | --- | --- |
| CC(C)(C)C1CC([N+](=O)[O-])C(=[OH+])O1 | O | 197.0 |
| CC(C)(C)C1CC([N+](=O)[O-])C(=O)[OH+]1 | O | 175.7 |